## Computed geometry and vibrations (gas phase, Å, at the energy minimum)

### O/N=C/CS[C@]1(F)C[C@@H]1F, C5H7F2NOS

Vibrational wavenumbers, cm⁻¹: 39, 62, 102, 135, 184, 216, 237, 325, 357, 371, 409, 423, 455, 539, 562, 597, 733, 819, 867, 890, 950, 975, 1004, 1016, 1045, 1093, 1098, 1184, 1199, 1221, 1260, 1279, 1291, 1402, 1434, 1468, 1478, 1696, 3071, 3136, 3148, 3155, 3202, 3258, 3840
Zero-point energy: 3.300 eV
Entropy at 298.15 K (vibrations below 60 cm^-1 counted as 60): 426.4 J/(mol K)
Rotational constants (GHz): 1.534, 0.910, 0.750

17
C5H7F2NOS
C -0.9442 -0.2110 -1.5360
H -0.1798 1.1484 2.8737
F 1.2218 -1.4098 1.2536
H -1.6169 0.6366 -1.6260
H 1.1759 0.7567 -3.3611
C 0.6524 0.6526 2.3978
S -1.3526 -0.8443 1.1136
F 0.0511 1.8495 0.3556
O 0.3273 0.9076 -2.9390
N 0.1658 -0.2439 -2.1600
C 0.3201 -0.3801 1.3563
H 1.5214 0.4591 3.0075
H -2.2683 -1.7365 -0.8436
C -1.2734 -1.3442 -0.6337
H -0.5458 -2.1438 -0.7473
C 0.8717 0.9449 0.9456
H 1.8735 0.9583 0.5432

### O/N=C\CS[C@]1(F)C[C@@H]1F, C5H7F2NOS

Vibrational wavenumbers, cm⁻¹: 32, 49, 87, 127, 208, 211, 251, 319, 359, 390, 421, 456, 528, 550, 589, 643, 745, 820, 879, 893, 915, 928, 982, 1014, 1044, 1065, 1095, 1179, 1198, 1217, 1259, 1280, 1337, 1390, 1402, 1468, 1478, 1708, 3076, 3155, 3167, 3189, 3208, 3258, 3846
Zero-point energy: 3.311 eV
Entropy at 298.15 K (vibrations below 60 cm^-1 counted as 60): 424.5 J/(mol K)
Rotational constants (GHz): 1.525, 0.946, 0.849

17
C5H7F2NOS
C 0.4920 1.1605 0.2009
H -1.5462 -0.8884 -0.0059
H 1.4581 2.8907 -0.7855
C -1.2083 -0.8233 1.0223
O 0.1489 -2.1963 -0.8650
H 0.9617 0.6591 -1.8884
H -0.3424 3.0975 -0.4596
S -0.7622 0.8994 1.3976
F 1.7381 0.6933 0.5375
H 0.7124 -2.7872 -1.3688
C 0.4969 2.4348 -0.6024
C 0.2138 1.1208 -1.2621
H 0.2383 -1.9053 2.3251
C -0.0869 -1.7653 1.3025
F -1.0536 0.8815 -1.6889
H -2.0427 -1.0341 1.6914
N 0.5821 -2.4377 0.4493

### O/N=C/CS[C@]12CC[C@H](Cl)N[C@@H]1SCNc1ncnnc12, C11H15ClN6OS2

Vibrational wavenumbers, cm⁻¹: 36, 42, 52, 73, 81, 107, 121, 144, 162, 170, 190, 211, 225, 245, 266, 279, 294, 335, 341, 350, 354, 391, 410, 427, 478, 483, 498, 521, 531, 559, 561, 575, 618, 624, 684, 734, 738, 771, 787, 814, 831, 853, 857, 897, 921, 952, 956, 966, 976, 988, 992, 1020, 1081, 1099, 1102, 1117, 1127, 1144, 1151, 1170, 1208, 1211, 1218, 1235, 1261, 1271, 1284, 1290, 1291, 1318, 1333, 1340, 1364, 1370, 1374, 1393, 1435, 1445, 1466, 1480, 1485, 1496, 1505, 1513, 1581, 1588, 1700, 3019, 3030, 3058, 3059, 3059, 3073, 3112, 3118, 3129, 3134, 3151, 3205, 3484, 3609, 3839
Zero-point energy: 7.502 eV
Entropy at 298.15 K (vibrations below 60 cm^-1 counted as 60): 599.9 J/(mol K)
Rotational constants (GHz): 0.302, 0.216, 0.159

36
C11H15ClN6OS2
H -3.1378 0.7979 -3.1076
H -4.2846 0.2468 2.9629
H 0.9706 -0.1636 1.5376
H 4.3999 0.9369 2.7895
C -1.5092 0.1524 0.5114
O 4.2682 1.2870 1.9055
N 0.8166 -1.6738 -2.0080
C 2.0190 -1.3781 0.0993
Cl 3.1006 -2.9538 -1.8292
N -1.2990 0.4910 1.7767
C 1.1010 2.2742 0.4820
C 2.5397 1.9908 0.7427
N 2.8833 1.4942 1.8630
H 0.9646 3.3292 0.2452
N -3.2440 -0.0596 -1.2296
H 2.6073 -1.8874 0.8623
H 0.4859 2.0282 1.3469
C -3.5003 0.2715 2.2195
H -2.0059 1.4673 -1.9233
C 0.7402 -0.8378 0.7196
C -0.4193 -1.1379 -1.4603
C -0.2259 -0.1447 -0.2731
H 1.3443 -0.9184 -2.4360
C -2.4754 0.5518 -2.2818
H -1.0045 -1.9754 -1.0689
H 3.2795 2.1948 -0.0279
S 0.4819 1.3976 -0.9877
C -2.8612 0.0315 0.0676
S -1.2205 -0.5360 -2.9770
N -2.2959 0.6164 2.6535
H 0.1820 -1.6679 1.1655
H -4.2418 -0.1299 -1.3452
H 2.6299 -0.5733 -0.3116
C 1.6436 -2.3230 -1.0166
H 1.1069 -3.1910 -0.6331
N -3.8398 -0.0080 0.9659